Reaction enthalpies from bond strengths, computed (gas phase, 298.15 K, bond dissociation enthalpies in kJ/mol, from a machine-learned potential, ±2 kJ/mol)

OB(O)CC=CS + Cl -> OB(O)CCl + C=CS
Broken: C-C in OB(O)CC=CS 413.2, Cl-H in Cl 431.1
Formed: C-Cl in OB(O)CCl 339.5, C-H in C=CS 465.5
ΔH = 844.3 - 805.0 = 39.3 kJ/mol

OC=CCC(F)(F)F + [H][H] -> CC=CO + FC(F)F
Broken: C-C in OC=CCC(F)(F)F 355.3, H-H in [H][H] 435.4
Formed: C-H in CC=CO 357.1, C-H in FC(F)F 446.1
ΔH = 790.7 - 803.2 = -12.5 kJ/mol

OC=CCCc1ccccc1 + O -> Oc1ccccc1 + CCC=CO
Broken: C-C in OC=CCCc1ccccc1 434.8, O-H in O 496.4
Formed: C-O in Oc1ccccc1 465.9, C-H in CCC=CO 421.4
ΔH = 931.2 - 887.3 = 43.9 kJ/mol

OCC=CCCc1ccccc1 + C -> Cc1ccc(CCC=CCO)cc1 + [H][H]
Broken: C-H in OCC=CCCc1ccccc1 473.6, C-H in C 438.0
Formed: C-C in Cc1ccc(CCC=CCO)cc1 434.8, H-H in [H][H] 435.4
ΔH = 911.6 - 870.2 = 41.4 kJ/mol

OCCC=CCC(F)(F)F + CCl -> CC=CCC(F)(F)F + OCCCl
Broken: C-C in OCCC=CCC(F)(F)F 431.1, C-Cl in CCl 349.7
Formed: C-C in CC=CCC(F)(F)F 429.1, C-Cl in OCCCl 360.0
ΔH = 780.8 - 789.1 = -8.3 kJ/mol

OCCC=CCc1ccccc1 + Cl -> OCCCl + C=CCc1ccccc1
Broken: C-C in OCCC=CCc1ccccc1 430.1, Cl-H in Cl 431.1
Formed: C-Cl in OCCCl 360.0, C-H in C=CCc1ccccc1 466.3
ΔH = 861.2 - 826.3 = 34.9 kJ/mol

OCCC=Cc1ccccc1 + S -> OCCC=CS + c1ccccc1
Broken: C-C in OCCC=Cc1ccccc1 488.5, S-H in S 380.5
Formed: C-S in OCCC=CS 364.6, C-H in c1ccccc1 471.0
ΔH = 869.0 - 835.6 = 33.4 kJ/mol